Conformers, computed (isolated molecules, atoms numbered as in the SMILES, hydrogens last, ±0.1 kcal/mol)

CC[C@H]1CC[C@@H](CC)[C@H](C(C)C)C1

{"conformer": "1", "shape": "C1-C2-C3-C4 176°; C5-C6-C7-C8 69°; C6-C9-C10-C11 173°; C2 on C3 axial; C7 on C6 equatorial; C10 on C9 equatorial", "energy_above_the_lowest_kcal_per_mol": 0.00}
{"conformer": "2", "shape": "C1-C2-C3-C4 178°; C5-C6-C7-C8 -58°; C6-C9-C10-C11 97°; C2 on C3 axial; C7 on C6 equatorial; C10 on C9 equatorial", "energy_above_the_lowest_kcal_per_mol": 3.28}
{"conformer": "3", "shape": "C1-C2-C3-C4 179°; C5-C6-C7-C8 -56°; C6-C9-C10-C11 178°", "energy_above_the_lowest_kcal_per_mol": 3.55}
{"conformer": "4", "shape": "C1-C2-C3-C4 65°; C5-C6-C7-C8 58°; C6-C9-C10-C11 93°; C2 on C3 axial; C7 on C6 equatorial; C10 on C9 equatorial", "energy_above_the_lowest_kcal_per_mol": 3.68}
{"conformer": "5", "shape": "C1-C2-C3-C4 68°; C5-C6-C7-C8 -57°; C6-C9-C10-C11 -58°", "energy_above_the_lowest_kcal_per_mol": 3.75}

CC[C@H]1CC[C@H](CC)[C@H](O)C1

{"conformer": "1", "shape": "C1-C2-C3-C4 63°; C5-C6-C7-C8 177°; C6-C9-O10-H29 -179°; C2 on C3 equatorial; C7 on C6 equatorial; O10 on C9 axial", "energy_above_the_lowest_kcal_per_mol": 0.00}
{"conformer": "2", "shape": "C1-C2-C3-C4 174°; C5-C6-C7-C8 177°; C6-C9-O10-H29 -179°; C2 on C3 equatorial; C7 on C6 equatorial; O10 on C9 axial", "energy_above_the_lowest_kcal_per_mol": 0.03}
{"conformer": "3", "shape": "C1-C2-C3-C4 174°; C5-C6-C7-C8 64°; C6-C9-O10-H29 -68°; C2 on C3 equatorial; C7 on C6 equatorial; O10 on C9 axial", "energy_above_the_lowest_kcal_per_mol": 0.88}
{"conformer": "4", "shape": "C1-C2-C3-C4 -62°; C5-C6-C7-C8 177°; C6-C9-O10-H29 62°; C2 on C3 equatorial; C7 on C6 equatorial; O10 on C9 axial", "energy_above_the_lowest_kcal_per_mol": 0.92}
{"conformer": "5", "shape": "C1-C2-C3-C4 -63°; C5-C6-C7-C8 65°; C6-C9-O10-H29 -67°; C2 on C3 equatorial; C7 on C6 equatorial; O10 on C9 axial", "energy_above_the_lowest_kcal_per_mol": 1.72}